# Computed enthalpies of homolysis (isolated molecules, 298.15 K, ±0.5 kcal/mol)

## C#CCNC(=O)C(C)N

{"bond": "C-H", "radicals_formed": "[C]#CCNC(=O)C(C)N + hydrogen atom ([H])", "enthalpy_of_homolysis_kcal_per_mol": 133.6}
{"bond": "C-C", "radicals_formed": "[C]#C + [CH2]NC(=O)C(C)N", "enthalpy_of_homolysis_kcal_per_mol": 115.7}
{"bond": "N-H", "radicals_formed": "C#CC[N]C(=O)C(C)N + hydrogen atom ([H])", "enthalpy_of_homolysis_kcal_per_mol": 110.1}
{"bond": "C-H", "radicals_formed": "C#CCNC(=O)C([CH2])N + hydrogen atom ([H])", "enthalpy_of_homolysis_kcal_per_mol": 102.2}
{"bond": "N-H", "radicals_formed": "C#CCNC(=O)C(C)[NH] + hydrogen atom ([H])", "enthalpy_of_homolysis_kcal_per_mol": 100.7}
{"bond": "C-N", "radicals_formed": "C#CC[NH] + CC(N)[C]=O", "enthalpy_of_homolysis_kcal_per_mol": 97.9}
{"bond": "C-N", "radicals_formed": "C#C[CH2] + CC(N)C([NH])=O", "enthalpy_of_homolysis_kcal_per_mol": 84.5}
{"bond": "C-C", "radicals_formed": "C#CCN[C]=O + C[CH]N", "enthalpy_of_homolysis_kcal_per_mol": 83.1}
{"bond": "C-H", "radicals_formed": "C#CCNC(=O)[C](C)N + hydrogen atom ([H])", "enthalpy_of_homolysis_kcal_per_mol": 82.8}
{"bond": "C-N", "radicals_formed": "C#CCNC(=O)[CH]C + amino radical ([NH2])", "enthalpy_of_homolysis_kcal_per_mol": 82.3}
{"bond": "C-H", "radicals_formed": "C#C[CH]NC(=O)C(C)N + hydrogen atom ([H])", "enthalpy_of_homolysis_kcal_per_mol": 81.7}
{"bond": "C-C", "radicals_formed": "C#CCNC(=O)[CH]N + methyl radical ([CH3])", "enthalpy_of_homolysis_kcal_per_mol": 76.1}

## C=COC(C=C)C(=C)C

{"bond": "C-H", "radicals_formed": "[CH]=COC(C=C)C(=C)C + hydrogen atom ([H])", "enthalpy_of_homolysis_kcal_per_mol": 112.7}
{"bond": "C-H", "radicals_formed": "[CH]=C(C)C(C=C)OC=C + hydrogen atom ([H])", "enthalpy_of_homolysis_kcal_per_mol": 111.9}
{"bond": "C-H", "radicals_formed": "[CH]=CC(OC=C)C(=C)C + hydrogen atom ([H])", "enthalpy_of_homolysis_kcal_per_mol": 111.7}
{"bond": "C-H", "radicals_formed": "C=[C]C(OC=C)C(=C)C + hydrogen atom ([H])", "enthalpy_of_homolysis_kcal_per_mol": 109.8}
{"bond": "C-H", "radicals_formed": "C=[C]OC(C=C)C(=C)C + hydrogen atom ([H])", "enthalpy_of_homolysis_kcal_per_mol": 109.3}
{"bond": "C-O", "radicals_formed": "vinyl radical ([CH]=C) + C=CC([O])C(=C)C", "enthalpy_of_homolysis_kcal_per_mol": 102.0}
{"bond": "C-C", "radicals_formed": "C=[C]C(C=C)OC=C + methyl radical ([CH3])", "enthalpy_of_homolysis_kcal_per_mol": 101.9}
{"bond": "C-H", "radicals_formed": "[CH2]C(=C)C(C=C)OC=C + hydrogen atom ([H])", "enthalpy_of_homolysis_kcal_per_mol": 89.2}
{"bond": "C-C", "radicals_formed": "C=CO[CH]C(=C)C + vinyl radical ([CH]=C)", "enthalpy_of_homolysis_kcal_per_mol": 85.7}
{"bond": "C-C", "radicals_formed": "C=C[CH]OC=C + C=[C]C", "enthalpy_of_homolysis_kcal_per_mol": 82.1}
{"bond": "C-H", "radicals_formed": "C=CO[C](C=C)C(=C)C + hydrogen atom ([H])", "enthalpy_of_homolysis_kcal_per_mol": 78.3}
{"bond": "C-O", "radicals_formed": "C=C[O] + C=C[CH]C(=C)C", "enthalpy_of_homolysis_kcal_per_mol": 42.7}

## O=CCC(O)CC(F)(F)F

{"bond": "C-F", "radicals_formed": "O=CCC(O)C[C](F)F + fluorine atom ([F])", "enthalpy_of_homolysis_kcal_per_mol": 126.8}
{"bond": "O-H", "radicals_formed": "[O]C(CC=O)CC(F)(F)F + hydrogen atom ([H])", "enthalpy_of_homolysis_kcal_per_mol": 109.0}
{"bond": "C-H", "radicals_formed": "O=CCC(O)[CH]C(F)(F)F + hydrogen atom ([H])", "enthalpy_of_homolysis_kcal_per_mol": 102.7}
{"bond": "C-C", "radicals_formed": "[CH2]C(O)CC=O + F[C](F)F", "enthalpy_of_homolysis_kcal_per_mol": 101.0}
{"bond": "C-O", "radicals_formed": "O=CC[CH]CC(F)(F)F + hydroxyl radical ([OH])", "enthalpy_of_homolysis_kcal_per_mol": 96.6}
{"bond": "C-H", "radicals_formed": "O=C[CH]C(O)CC(F)(F)F + hydrogen atom ([H])", "enthalpy_of_homolysis_kcal_per_mol": 93.6}
{"bond": "C-H", "radicals_formed": "O=CC[C](O)CC(F)(F)F + hydrogen atom ([H])", "enthalpy_of_homolysis_kcal_per_mol": 93.5}
{"bond": "C-H", "radicals_formed": "O=[C]CC(O)CC(F)(F)F + hydrogen atom ([H])", "enthalpy_of_homolysis_kcal_per_mol": 90.6}
{"bond": "C-C", "radicals_formed": "O=CC[CH]O + [CH2]C(F)(F)F", "enthalpy_of_homolysis_kcal_per_mol": 88.7}
{"bond": "C-C", "radicals_formed": "formyl radical ([CH]=O) + [CH2]C(O)CC(F)(F)F", "enthalpy_of_homolysis_kcal_per_mol": 86.2}
{"bond": "C-C", "radicals_formed": "[CH2]C=O + O[CH]CC(F)(F)F", "enthalpy_of_homolysis_kcal_per_mol": 81.0}